Calculated torsional profiles of C[C@@H](F)CC=O (isolated molecules, the rest relaxed at each angle, atoms numbered as in the SMILES, hydrogens last, machine-learned potential, ±0.1 kcal/mol)

C2-C4-C5-O6 angle (degrees): torsional energy (kcal/mol)
0: 1.4
30: 1.6
60: 1.3
90: 0.3
120: 0.0
150: 0.3
180: 1.0
210: 1.2
240: 1.4
270: 2.3
300: 3.4
330: 2.4